Isomers, calculated (isolated molecules, 298.15 K, from a machine-learned potential, ±0.3 kcal/mol):

C11H20O2:

isomer: enthalpy above the lowest of these (kcal/mol)
- O[C@@H](CC1CCC1)[C@@H](O)C1CCC1: 0.0
- O[C@H](C1CCC1)[C@@H](O)CC1CCC1: 0.8

C7H9F3O4:

- O=C(C[C@@H]1CO1)C[C@H](O)OC(F)(F)F: 0.0
- O=C(C[C@@H]1CO1)C[C@@H](O)OC(F)(F)F: 0.3

C6H12O2S:

- CSC[C@@H](C)CC(=O)O: 0.0
- COC(=O)CCCCS: 10.7
- CS[C@@H](O)CCC(C)=O: 15.7
- CCCC(=O)C[C@@H](O)S: 16.0
- CSCC(=O)C[C@@H](C)O: 16.6
- CC(=O)CSCCCO: 20.1
- C=CCCC(O)(O)SC: 27.7
- CS[C@@H]1CO[C@@H](CO)C1: 28.5
- C=C[C@@H](O)[C@H](O)CSC: 33.7
- C=C[C@@H](C)CS(C)(=O)=O: 33.7
- CC[C@@H](CC=O)[S@@](C)=O: 37.3
- CC[C@@H](O)/C=C\[S@](C)=O: 47.3

C13H17F3N4:

- NNc1cc(C(F)(F)F)ccc1/N=C/[C@@H]1CCCCN1: 0.0
- NNc1cc(C(F)(F)F)ccc1/N=C\[C@@H]1CCCCN1: 3.9